# Bonds broken and formed, calculated (isolated molecules, 298.15 K, bond dissociation enthalpies in kcal/mol, ±0.5 kcal/mol)

CCNC(=O)C(N)SC + N → CN + CCNC(=O)C(N)S: ΔH 9.9 kcal/mol
  broken: C-S in CCNC(=O)C(N)SC 76.0, N-H in N 107.2
  formed: C-N in CN 84.2, S-H in CCNC(=O)C(N)S 89.1